Isomers of C13H12FN5O2 (computed, gas phase, 298.15 K, ±4 kJ/mol)

{"isomer": "CC(=O)Nc1nnc(F)cc1NC(=O)c1ccccc1N", "delta_h_relative_to_the_lowest_isomer_listed_kj_per_mol": 0.0}
{"isomer": "CCc1nccc2nn(C(=O)Cc3noc(F)n3)c(C)c12", "delta_h_relative_to_the_lowest_isomer_listed_kj_per_mol": 196.2}